Geometry (calculated, gas phase, Å, at the energy minimum)

CN(C)[C@H](S)N[C@H]1C[C@H]2CCO[C@@H]2[C@@H](N(C)N(C)C)C1, C14H30N4OS

Rotational constants (GHz): 0.432, 0.203, 0.157

50
CN(C)[C@H](S)N[C@H]1C[C@H]2CCO[C@@H]2[C@@H](N(C)N(C)C)C1 C14H30N4OS
C 3.196 2.758 1.143
N 1.766 2.542 1.042
C 1.058 3.756 0.693
C 1.182 1.856 2.155
S 1.335 2.715 3.801
N 1.719 0.516 2.274
C 0.987 -0.541 1.558
C -0.385 -0.862 2.172
C -1.008 -1.983 1.368
C -2.422 -2.453 1.683
C -2.873 -3.056 0.338
O -1.922 -2.637 -0.655
C -1.169 -1.576 -0.084
C 0.174 -1.333 -0.744
N 0.164 -0.947 -2.152
C -0.011 -2.051 -3.084
N -0.687 0.179 -2.376
C -2.015 -0.144 -2.886
C -0.009 1.113 -3.256
C 0.881 -0.239 0.064
H 3.578 3.049 0.166
H 3.676 1.833 1.448
H 3.447 3.552 1.860
H 0.002 3.533 0.537
H 1.466 4.147 -0.238
H 1.143 4.531 1.465
H 0.097 1.874 1.999
H 2.652 2.510 3.930
H 1.751 0.271 3.254
H 1.603 -1.439 1.673
H -1.036 0.017 2.137
H -0.263 -1.138 3.222
H -0.337 -2.850 1.384
H -3.045 -1.598 1.950
H -2.470 -3.175 2.495
H -2.872 -4.145 0.348
H -3.869 -2.712 0.055
H -1.748 -0.641 -0.129
H 0.749 -2.264 -0.693
H -0.968 -2.572 -2.992
H 0.789 -2.769 -2.907
H 0.099 -1.679 -4.102
H -2.003 -0.484 -3.930
H -2.624 0.758 -2.833
H -2.475 -0.917 -2.277
H -0.631 2.000 -3.376
H 0.939 1.398 -2.809
H 0.182 0.692 -4.253
H 1.878 -0.084 -0.347
H 0.331 0.690 -0.094

CN(C)[C@H](S)N[C@H]1C[C@@H]2CCO[C@H]2[C@H](N(C)N(C)C)C1, C14H30N4OS

Rotational constants (GHz): 0.407, 0.216, 0.158

50
CN(C)[C@H](S)N[C@H]1C[C@@H]2CCO[C@H]2[C@H](N(C)N(C)C)C1 C14H30N4OS
C 0.035 -0.656 -3.915
N 0.215 0.397 -2.936
C 1.354 1.233 -3.252
C -1.005 1.120 -2.663
S -1.674 2.121 -4.069
N -0.960 1.954 -1.487
C -0.355 1.361 -0.294
C -0.238 2.457 0.782
C -0.358 1.839 2.169
C 0.352 2.504 3.338
C 0.513 1.338 4.325
O 0.353 0.125 3.573
C 0.279 0.464 2.195
C -0.515 -0.544 1.369
N 0.385 -1.581 0.853
C 1.130 -2.249 1.916
N -0.330 -2.490 0.012
C 0.553 -2.976 -1.028
C -0.998 -3.579 0.709
C -1.201 0.197 0.210
H 0.940 -1.263 -3.955
H -0.173 -0.267 -4.919
H -0.792 -1.298 -3.611
H 1.265 1.716 -4.234
H 1.476 2.003 -2.491
H 2.253 0.618 -3.255
H -1.783 0.366 -2.533
H -0.703 3.043 -4.068
H -0.538 2.849 -1.697
H 0.642 0.961 -0.511
H -1.028 3.193 0.623
H 0.721 2.972 0.682
H -1.414 1.710 2.426
H 1.328 2.870 3.014
H -0.198 3.337 3.771
H -0.254 1.348 5.100
H 1.492 1.339 4.806
H 1.293 0.536 1.773
H -1.279 -0.974 2.034
H 0.487 -2.668 2.699
H 1.729 -3.048 1.481
H 1.802 -1.539 2.389
H -0.028 -3.578 -1.727
H 1.372 -3.602 -0.644
H 0.974 -2.121 -1.550
H -1.621 -3.182 1.508
H -1.645 -4.090 -0.003
H -0.308 -4.318 1.135
H -1.375 -0.527 -0.581
H -2.172 0.579 0.530